Bonds broken and formed (calculated, isolated molecules, 298.15 K, bond dissociation enthalpies in kJ/mol, ±2 kJ/mol)

CC(C)[SiH2]OCC=O + hydrogen bromide, Br → O=CCO[SiH2]Br + propane, CCC; broken Si-C in CC(C)[SiH2]OCC=O 356.3, Br-H in hydrogen bromide, Br 364.7; formed Si-Br in O=CCO[SiH2]Br 410.6, C-H in propane, CCC 411.8; ΔH 721.0 - 822.4 = -101.4 kJ/mol